Conformers of c1ccc2cc(CO[C@H]3CCCN[C@@H]4NCCC[C@@H]43)ccc2c1 (computed, isolated molecules, atoms numbered as in the SMILES, hydrogens last, from a machine-learned potential, ±0.4 kJ/mol)

conformer: shape | ΔE (kJ/mol)
1: C5-C6-C7-O8 -102°; C6-C7-O8-C9 77°; C7-O8-C9-C10 84°; N13 on C14 equatorial; C9 on C19 axial | 0.00
2: C5-C6-C7-O8 -12°; C6-C7-O8-C9 159°; C7-O8-C9-C10 74°; N13 on C14 equatorial; C9 on C19 axial | 4.35
3: C5-C6-C7-O8 140°; C6-C7-O8-C9 179°; C7-O8-C9-C10 83°; N13 on C14 axial; C9 on C19 equatorial | 5.52
4: C5-C6-C7-O8 -116°; C6-C7-O8-C9 -177°; C7-O8-C9-C10 84°; N13 on C14 axial; C9 on C19 equatorial | 5.80
5: C5-C6-C7-O8 146°; C6-C7-O8-C9 -96°; C7-O8-C9-C10 72°; N13 on C14 axial; C9 on C19 equatorial | 7.88